**Geometry of COC[C@@H](OC(C)=O)[C@H]1CO1, C7H12O4, calculated (gas phase, Å, at the energy minimum)**

23
C7H12O4
C -0.92 -1.79 -2.38
O -0.34 -0.75 -1.64
C -0.98 -0.58 -0.40
C -0.29 0.52 0.37
O 1.06 0.14 0.72
C 1.18 -0.63 1.82
C 2.63 -0.92 2.09
O 0.25 -1.01 2.47
C -0.17 1.78 -0.42
C -1.25 2.77 -0.36
O -0.02 2.98 0.35
H -0.38 -1.87 -3.32
H -0.86 -2.74 -1.84
H -1.98 -1.58 -2.60
H -2.03 -0.30 -0.54
H -0.95 -1.51 0.19
H -0.84 0.72 1.29
H 3.15 0.01 2.30
H 2.70 -1.59 2.94
H 3.09 -1.37 1.21
H 0.45 1.73 -1.30
H -2.11 2.58 0.26
H -1.41 3.43 -1.20

Rotational constants (GHz): 1.112, 0.888, 0.575